# Computed conformers of O=C(Oc1ncco1)c1cccc2cncnc12 (isolated molecules, atoms numbered as in the SMILES, hydrogens last, from a machine-learned potential, ±0.1 kcal/mol)

conformer  shape                                                  relative energy (kcal/mol)
1          O1-C2-O3-C4 157°; C2-O3-C4-N5 -34°; O1-C2-C9-C10 -37°  0.00
2          O1-C2-O3-C4 5°; C2-O3-C4-N5 -109°; O1-C2-C9-C10 39°    0.14
3          O1-C2-O3-C4 -4°; C2-O3-C4-N5 -96°; O1-C2-C9-C10 -37°   0.61